Vibrations of N[C@@H](C=O)C(=O)NCC=O, C5H8N2O3 (calculated, gas phase, harmonic)

Vibrational wavenumbers, cm⁻¹: 26, 63, 97, 108, 146, 215, 232, 259, 278, 321, 336, 497, 577, 668, 695, 721, 748, 752, 845, 896, 935, 1005, 1017, 1095, 1154, 1182, 1199, 1243, 1254, 1278, 1377, 1383, 1396, 1413, 1486, 1554, 1655, 1734, 1778, 1789, 2966, 3015, 3024, 3030, 3053, 3499, 3570, 3614
Zero-point energy: 366 kJ/mol
Entropy at 298.15 K (vibrations below 60 cm^-1 counted as 60): 429.0 J/(mol K)
Rotational constants (GHz): 2.439, 0.713, 0.611